**Conformers (calculated, gas phase, atoms numbered as in the SMILES, hydrogens last, machine-learned potential, ±0.1 kcal/mol)**

O=S(=O)(N[C@@H]1CC[C@@H]2CCCN[C@@H]21)c1cnnc2ccccc12:

conformer  shape                                                                                           relative energy (kcal/mol)
1          O1-S2-N4-C5 47°; S2-N4-C5-C6 -155°; O1-S2-C14-C15 -6°; C7 on C8 axial; C5 on C13 equatorial     0.00
2          O1-S2-N4-C5 43°; S2-N4-C5-C6 -159°; O1-S2-C14-C15 159°; C7 on C8 axial; C5 on C13 equatorial    1.62
3          O1-S2-N4-C5 -96°; S2-N4-C5-C6 -178°; O1-S2-C14-C15 -1°; C7 on C8 axial; C5 on C13 equatorial    1.98
4          O1-S2-N4-C5 -179°; S2-N4-C5-C6 -100°; O1-S2-C14-C15 -19°; C7 on C8 axial; C5 on C13 equatorial  2.00
5          O1-S2-N4-C5 -39°; S2-N4-C5-C6 -68°; O1-S2-C14-C15 2°; C7 on C8 axial; C5 on C13 equatorial      2.23

O=S(=O)(N[C@@H]1CC[C@H]2CCCN[C@@H]21)c1cnnc2ccccc12:

conformer  shape                                                                                                                               relative energy (kcal/mol)
1          O1-S2-N4-C5 48°; S2-N4-C5-C6 -90°; O1-S2-C14-C15 -146°; C7 on C8 equatorial; C5 on C13 equatorial; hydrogen bond N4-H···N12 2.29 Å  0.00
2          O1-S2-N4-C5 -72°; S2-N4-C5-C6 -138°; O1-S2-C14-C15 131°; C7 on C8 equatorial; C5 on C13 equatorial                                  1.92
3          O1-S2-N4-C5 -177°; S2-N4-C5-C6 6°; O1-S2-C14-C15 139°; C7 on C8 equatorial; C5 on C13 equatorial                                    2.47
4          O1-S2-N4-C5 52°; S2-N4-C5-C6 -86°; O1-S2-C14-C15 -5°; hydrogen bond N4-H···N12 2.08 Å                                               2.48